## Computed geometry (gas phase, Å, at the energy minimum)

### CC(=O)N1CC[C@@H]2OCC[C@@H]21, C8H13NO2

Rotational constants (GHz): 1.942, 0.962, 0.772

24
C8H13NO2
H 0.0382 -2.7512 2.0439
H 2.5749 -0.6063 -0.5916
C -0.9942 -1.5486 0.5959
N -0.0717 -0.6441 0.1806
O 0.6751 2.1311 -0.8833
H -0.6695 -1.2856 2.7181
C 2.0443 0.2555 -0.1838
O -1.9081 -1.9077 -0.1330
H -2.2186 0.5496 -0.8963
C -0.8243 -2.0863 1.9965
C 1.0993 0.8125 -1.2354
H 2.7678 0.9990 0.1401
H 1.5430 0.8461 -2.2299
H -0.1794 -0.8653 -1.9078
H -1.7165 -2.6466 2.2529
C 1.0993 -0.1899 0.9253
H 0.8479 0.6499 1.5788
C -0.7255 2.1366 -0.5967
H -1.4376 1.1447 -2.3730
H 1.5107 -0.9903 1.5352
H -0.8828 2.0593 0.4836
C -0.1491 -0.0717 -1.1635
C -1.2895 0.9253 -1.3154
H -1.1339 3.0838 -0.9412

### CC(=O)N1CC[C@@H]2OCC[C@H]21, C8H13NO2

Rotational constants (GHz): 2.023, 0.884, 0.642

24
C8H13NO2
H -0.6133 -1.8834 1.9325
H -1.4576 0.5737 1.2545
C -1.8787 -1.2531 0.2509
O -2.1990 1.1538 -0.5758
H 2.7506 0.6978 0.3207
C -0.5623 -1.8115 0.8471
C -0.1281 0.1972 -0.3515
H -1.5337 3.0713 -0.1190
H -0.3007 -2.7960 0.4648
H 0.4351 2.0112 0.6700
C -1.2402 2.2261 -0.7414
C 0.1657 1.6851 -0.3341
H -2.7396 -1.5007 0.8658
H -1.2765 2.5291 -1.7854
H -0.1996 -0.1293 -1.3977
H -2.0423 -1.6244 -0.7605
N 0.4833 -0.8299 0.4633
C 1.7872 -1.2216 0.4468
C -1.5237 0.2119 0.2169
H 2.4897 -0.0804 -1.2374
O 2.1396 -2.2795 0.9417
H 3.7503 -0.6944 -0.1465
C 2.7577 -0.2607 -0.1960
H 0.9359 2.0076 -1.0299

### CC(=O)N1CCC[C@@H](CNc2ccc(C=O)c3nccnc23)C1, C17H20N4O2

Rotational constants (GHz): 0.542, 0.119, 0.108

43
C17H20N4O2
C -0.9014 1.7471 0.6175
H -0.6079 -1.3223 -2.6279
H -4.0096 -0.3530 -4.1483
H 3.8135 -2.3800 4.5169
C -1.6439 -0.9731 -2.6675
H -3.8765 0.9994 -5.2823
C -0.9413 1.1996 -1.8373
H -2.3029 -2.3695 -1.1645
C 4.4114 0.7104 0.7999
O -2.6480 2.3444 -3.6192
H -2.2394 -0.7147 0.7272
H -2.6315 1.3651 -0.5574
O 2.0520 -2.8473 5.3761
C 0.9608 0.5022 1.7221
C 2.7253 -2.2444 4.5630
H -2.6700 -0.3029 -5.2943
C -1.6146 0.9642 -0.4863
C 5.0085 -0.1729 1.7255
H -1.4331 1.6299 1.5620
C 2.9716 -0.6210 2.6426
N -1.6237 0.4629 -2.8868
C -3.3140 0.3086 -4.6646
N 4.3175 -0.8297 2.6268
H 1.1908 1.7929 0.2242
H 6.0794 -0.3323 1.7084
C 0.7971 -1.0599 3.5655
H -0.8763 -0.0528 2.6878
H -3.3947 -1.0131 -1.4321
H -0.6756 -0.9169 -0.0463
H -2.1242 -1.4714 -3.5031
H 0.1868 -1.5846 4.2888
N 3.1172 0.9322 0.7927
C -1.6896 -0.5344 -0.1987
C 2.3811 0.2712 1.7171
H -0.9282 2.8096 0.3698
H -0.9536 2.2531 -2.1048
C -2.3416 -1.2954 -1.3508
H 5.0147 1.2286 0.0661
C -2.5146 1.1311 -3.6798
C 2.1570 -1.3009 3.5870
N 0.4826 1.3751 0.8058
C 0.1943 -0.1840 2.6576
H 0.0944 0.8489 -1.7980

### CC(=O)N1CCC[C@@](CO)(Sc2cccnc2)[C@@H]1C, C14H20N2O2S

Rotational constants (GHz): 0.598, 0.244, 0.218

39
C14H20N2O2S
H -0.4253 -0.4481 -2.3415
H 1.9444 -0.4632 -2.0786
C 0.5489 -0.2514 -0.4586
H -0.3472 -3.0426 3.6449
C -1.0948 4.2771 0.0758
C 0.0748 4.9653 -0.2253
C -1.0016 2.9552 0.4865
H 1.8402 1.1652 -1.4219
C 0.5336 -1.7319 0.0048
O -2.2387 -2.6303 2.1380
H -1.8831 2.3838 0.7416
S 0.4515 0.7015 1.1277
H -1.7284 -2.4935 -1.3411
C -1.0885 -2.4495 1.7686
H 0.4698 -2.5752 -2.0157
N 1.2939 4.4283 -0.1298
H 0.5509 -1.6873 2.9462
H 2.0741 -2.5477 -1.2733
H 0.8645 -3.7160 -0.7322
C 1.3715 3.1585 0.2689
H 0.8159 -3.3225 2.3339
C -1.9620 -0.4088 -0.8417
C 1.8601 0.1043 -1.1522
N -0.7940 -2.0916 0.4806
C -1.8892 -1.8765 -0.4530
H -0.6359 1.1280 -1.6105
C 0.2599 2.3696 0.5755
H -2.2326 0.1708 0.0416
H 2.3682 2.7426 0.3577
H -2.7978 -2.2090 0.0377
O 3.0004 -0.2117 -0.3839
H -2.0531 4.7688 -0.0064
H 0.0355 5.9966 -0.5502
C 1.0140 -2.6952 -1.0800
C -0.6206 0.0588 -1.3907
H 1.2256 -1.8188 0.8379
H -2.7419 -0.2604 -1.5895
C 0.0657 -2.6382 2.7274
H 2.8713 0.1948 0.4808